Computed molecules in contact (gas phase, best geometry found, against the relaxed molecules far apart, from a machine-learned potential, ±0.4 kJ/mol)

pair: energy gained on contact (kJ/mol), closest contact
CC/C=C/Cl with c1ccoc1: 13, H···H 2.88 Å